Relaxed molecules: calculated positions (Å); atoms in no particular order

{"atoms": ["O", "C", "H", "C", "C", "C", "C", "O", "H", "H", "C", "H", "H", "H", "H", "C", "N", "C"],
 "positions": [[-2.79, -0.98, 0.39], [0.53, 0.34, 0.5], [-1.76, -0.5, -2.04], [-1.69, -0.58, 0.66], [-0.48, -0.52, -0.27], [-0.13, 0.78, -2.39], [-0.85, -0.07, -1.65], [0.59, 0.7, 2.94], [-0.45, 1.05, -3.38], [-1.88, -0.16, 2.71], [0.02, 0.33, 1.95], [4.07, -0.78, 0.19], [-0.11, -1.54, -0.32], [0.8, 1.21, -2.03], [0.44, 1.38, 0.18], [1.92, -0.08, 0.39], [-1.28, -0.14, 1.9], [3.06, -0.45, 0.28]]}

Bonds of each atom but hydrogen, with their lengths:
O1: C4 1.20
C2: C5 1.53, C11 1.54, H15 1.09, C16 1.46
C4: O1 1.20, C5 1.53, N17 1.38
C5: C2 1.53, C4 1.53, C7 1.50, H13 1.09
C6: C7 1.34, H9 1.07, H14 1.09
C7: H3 1.08, C5 1.50, C6 1.34
O8: C11 1.20
C11: C2 1.54, O8 1.20, N17 1.38
C16: C2 1.46, C18 1.20
N17: C4 1.38, H10 1.01, C11 1.38
C18: H12 1.07, C16 1.20

Double bonds: O1=C4, C6=C7, O8=C11
Triple bond: C16#C18

SMILES: C#C[C@@H]1C(=O)NC(=O)[C@H]1C=C

Atoms in the order of the SMILES: C18, C16, C2, C11, O8, N17, C4, O1, C5, C7, C6

{"atoms": ["C", "C", "H", "H", "H", "H", "C", "C", "H", "O", "H", "C", "H", "C", "H", "H", "O", "O", "H", "H", "C", "H", "C"],
 "positions": [[1.4, -2.19, -1.35], [0.22, -2.08, -0.49], [1.34, -2.73, -2.28], [-1.36, 2.03, -1.39], [0.79, 0.59, 0.56], [-2.04, 0.58, 1.73], [-1.07, 0.2, 1.42], [-0.46, 2.55, -1.04], [-0.55, 3.6, -1.32], [0.69, 2.05, -1.69], [0.67, 1.09, -1.66], [-0.16, 1.01, 0.86], [0.47, 3.04, 0.83], [-0.37, 2.43, 0.49], [2.38, -2.11, -0.9], [-1.29, 2.82, 0.93], [-1.74, -1.93, 2.13], [0.64, -0.98, -1.31], [0.42, -2.9, 1.46], [1.26, -1.36, 1.23], [-0.89, -1.25, 1.59], [-0.69, -2.54, -0.83], [0.35, -1.91, 1.01]]}

Bonds of each atom but hydrogen, with their lengths:
C1: C2 1.46, H3 1.08, H15 1.08, O18 1.43
C2: C1 1.46, O18 1.43, H22 1.07, C23 1.52
C7: H6 1.09, C12 1.34, C21 1.47
C8: H4 1.10, H9 1.09, O10 1.41, C14 1.54
O10: C8 1.41, H11 0.96
C12: H5 1.08, C7 1.34, C14 1.48
C14: C8 1.54, C12 1.48, H13 1.09, H16 1.09
O17: C21 1.22
O18: C1 1.43, C2 1.43
C21: C7 1.47, O17 1.22, C23 1.52
C23: C2 1.52, H19 1.09, H20 1.09, C21 1.52

Double bonds: C7=C12, O17=C21

C7=C12 E: C21 and C14 on opposite sides

SMILES: O=C(/C=C/CCO)C[C@@H]1CO1

Atoms in the order of the SMILES: O17, C21, C7, C12, C14, C8, O10, C23, C2, C1, O18